**Computed electron affinities of radicals (isolated molecules, 298.15 K, from a machine-learned potential, ±0.5 kcal/mol)**

radical: anion | electron affinity (kcal/mol)
- CS[C]1CC(S)OC1=O: CS[C-]1CC(S)OC1=O | 48.2
- CSC1CC([S])OC1=O: CSC1CC([S-])OC1=O | 65.0